# Conformers, calculated (isolated molecules, atoms numbered as in the SMILES, hydrogens last, from a machine-learned potential, ±0.1 kcal/mol)

## CC(=O)c1nc(/N=C/c2nnc[nH]2)cc(P(C)C)n1

conformer: shape | ΔE (kcal/mol)
- 1: C1-C2-C4-N5 -180°; N5-C6-N7-C8 -9°; N7-C8-C9-N10 179°; C14-C15-P16-C17 -30° | 0.00
- 2: C1-C2-C4-N5 4°; N5-C6-N7-C8 14°; N7-C8-C9-N10 -180°; C14-C15-P16-C17 37° | 0.17
- 3: C1-C2-C4-N5 -3°; N5-C6-N7-C8 -24°; N7-C8-C9-N10 179°; C14-C15-P16-C17 130° | 0.58
- 4: C1-C2-C4-N5 -179°; N5-C6-N7-C8 -24°; N7-C8-C9-N10 178°; C14-C15-P16-C17 130° | 0.61

## CC(=O)c1nc(/N=C\c2nnc[nH]2)cc(P(C)C)n1

- 1: C1-C2-C4-N5 -179°; N5-C6-N7-C8 -2°; N7-C8-C9-N10 -178°; C14-C15-P16-C17 -130°; hydrogen bond N13-H···O3 2.12 Å; hydrogen bond N13-H···N5 1.96 Å | 0.00
- 2: C1-C2-C4-N5 -174°; N5-C6-N7-C8 -10°; N7-C8-C9-N10 -174°; C14-C15-P16-C17 28°; hydrogen bond N13-H···O3 2.12 Å; hydrogen bond N13-H···N5 1.97 Å | 0.01
- 3: C1-C2-C4-N5 174°; N5-C6-N7-C8 10°; N7-C8-C9-N10 174°; C14-C15-P16-C17 28°; hydrogen bond N13-H···O3 2.12 Å; hydrogen bond N13-H···N5 1.96 Å | 0.03